Bonds broken and formed (calculated, isolated molecules, 298.15 K, bond dissociation enthalpies in kcal/mol, ±0.6 kcal/mol)

C=Cc1nncc(Cc2ncncc2OC(F)(F)F)n1 + hydrogen chloride, Cl → C=Cc1nncc(Cc2ncnc(Cl)c2OC(F)(F)F)n1 + hydrogen, [H][H]
Broken: C-H in C=Cc1nncc(Cc2ncncc2OC(F)(F)F)n1 107.2, Cl-H in hydrogen chloride, Cl 103.0
Formed: C-Cl in C=Cc1nncc(Cc2ncnc(Cl)c2OC(F)(F)F)n1 89.8, H-H in hydrogen, [H][H] 104.1
ΔH = 210.2 - 193.9 = 16.3 kcal/mol

C=CC(OC(=O)CCC(C)=O)C(C)C + hydrogen, [H][H] → C=CC(OC=O)C(C)C + 2-butanone, CCC(C)=O
Broken: C-C in C=CC(OC(=O)CCC(C)=O)C(C)C 94.5, H-H in hydrogen, [H][H] 104.1
Formed: C-H in C=CC(OC=O)C(C)C 97.6, C-H in 2-butanone, CCC(C)=O 101.7
ΔH = 198.6 - 199.3 = -0.7 kcal/mol

COC=CP + hydrogen, [H][H] → methanol, CO + C=CP
Broken: O-C in COC=CP 99.6, H-H in hydrogen, [H][H] 104.1
Formed: O-H in methanol, CO 104.7, C-H in C=CP 109.0
ΔH = 203.7 - 213.7 = -10.0 kcal/mol

CC(=O)C1=CC(=O)C=CC1=O + water, O → O=C1C=CC(=O)C(C(=O)O)=C1 + methane, C
Broken: C-C in CC(=O)C1=CC(=O)C=CC1=O 72.5, O-H in water, O 118.6
Formed: C-O in O=C1C=CC(=O)C(C(=O)O)=C1 97.4, C-H in methane, C 104.7
ΔH = 191.1 - 202.1 = -11.0 kcal/mol